**Calculated conformers (gas phase, atoms numbered as in the SMILES, hydrogens last, from a machine-learned potential, ±0.4 kJ/mol)**

**CCO[C@]1(CCc2ccnnn2)N[C@H](CC(N)=O)[C@H]1CO**

{"conformer": "1", "shape": "C1-C2-O3-C4 -105°; C2-O3-C4-C5 165°; O3-C4-C5-C6 52°; C4-C5-C6-C7 168°; C5-C6-C7-C8 -80°; hydrogen bond O21-H···O18 2.12 Å", "relative_energy_kj_per_mol": 0.00}
{"conformer": "2", "shape": "C1-C2-O3-C4 -160°; C2-O3-C4-C5 176°; O3-C4-C5-C6 38°; C4-C5-C6-C7 56°; C5-C6-C7-C8 -106°; hydrogen bond N17-H···N13 2.28 Å; hydrogen bond O21-H···N12 2.08 Å", "relative_energy_kj_per_mol": 3.78}
{"conformer": "3", "shape": "C1-C2-O3-C4 178°; C2-O3-C4-C5 71°; O3-C4-C5-C6 36°; C4-C5-C6-C7 58°; C5-C6-C7-C8 -105°; hydrogen bond N17-H···N13 2.28 Å; hydrogen bond O21-H···N12 2.14 Å", "relative_energy_kj_per_mol": 7.54}
{"conformer": "4", "shape": "C1-C2-O3-C4 169°; C2-O3-C4-C5 67°; O3-C4-C5-C6 46°; C4-C5-C6-C7 154°; C5-C6-C7-C8 113°; hydrogen bond O21-H···N12 2.03 Å", "relative_energy_kj_per_mol": 8.13}
{"conformer": "5", "shape": "C1-C2-O3-C4 173°; C2-O3-C4-C5 61°; O3-C4-C5-C6 50°; C4-C5-C6-C7 175°; C5-C6-C7-C8 102°; hydrogen bond O21-H···O18 1.98 Å", "relative_energy_kj_per_mol": 16.66}

**CCO[C@]1(CCc2ccnnn2)N[C@H](CC(N)=O)[C@@H]1CO**

{"conformer": "1", "shape": "C1-C2-O3-C4 167°; C2-O3-C4-C5 65°; O3-C4-C5-C6 53°; C4-C5-C6-C7 -175°; C5-C6-C7-C8 -106°; hydrogen bond O21-H···O3 1.98 Å", "relative_energy_kj_per_mol": 0.00}
{"conformer": "2", "shape": "C1-C2-O3-C4 170°; C2-O3-C4-C5 68°; O3-C4-C5-C6 51°; C4-C5-C6-C7 178°; C5-C6-C7-C8 -107°; hydrogen bond O21-H···O3 2.08 Å", "relative_energy_kj_per_mol": 3.66}
{"conformer": "3", "shape": "C1-C2-O3-C4 171°; C2-O3-C4-C5 74°; O3-C4-C5-C6 62°; C4-C5-C6-C7 -65°; C5-C6-C7-C8 -69°; hydrogen bond O21-H···O3 2.00 Å", "relative_energy_kj_per_mol": 7.62}
{"conformer": "4", "shape": "C1-C2-O3-C4 179°; C2-O3-C4-C5 147°; O3-C4-C5-C6 58°; C4-C5-C6-C7 177°; C5-C6-C7-C8 122°; hydrogen bond N17-H···N13 2.22 Å; hydrogen bond O21-H···O18 2.00 Å", "relative_energy_kj_per_mol": 8.49}
{"conformer": "5", "shape": "C1-C2-O3-C4 171°; C2-O3-C4-C5 70°; O3-C4-C5-C6 66°; C4-C5-C6-C7 -63°; C5-C6-C7-C8 -68°; hydrogen bond N17-H···O21 2.29 Å", "relative_energy_kj_per_mol": 15.18}

**CCO[C@]1(CCc2ccnnn2)N[C@@H](CC(N)=O)[C@H]1CO**

{"conformer": "1", "shape": "C1-C2-O3-C4 -163°; C2-O3-C4-C5 -60°; O3-C4-C5-C6 -57°; C4-C5-C6-C7 -71°; C5-C6-C7-C8 -72°; hydrogen bond N17-H···N13 2.18 Å; hydrogen bond O21-H···O18 1.96 Å", "relative_energy_kj_per_mol": 0.00}
{"conformer": "2", "shape": "C1-C2-O3-C4 -64°; C2-O3-C4-C5 -48°; O3-C4-C5-C6 -59°; C4-C5-C6-C7 172°; C5-C6-C7-C8 116°; hydrogen bond N17-H···N13 2.16 Å; hydrogen bond O21-H···O18 2.00 Å", "relative_energy_kj_per_mol": 7.66}
{"conformer": "3", "shape": "C1-C2-O3-C4 -176°; C2-O3-C4-C5 -66°; O3-C4-C5-C6 -66°; C4-C5-C6-C7 71°; C5-C6-C7-C8 -122°", "relative_energy_kj_per_mol": 10.95}
{"conformer": "4", "shape": "C1-C2-O3-C4 -159°; C2-O3-C4-C5 178°; O3-C4-C5-C6 50°; C4-C5-C6-C7 177°; C5-C6-C7-C8 168°; hydrogen bond O21-H···O18 1.85 Å", "relative_energy_kj_per_mol": 12.20}
{"conformer": "5", "shape": "C1-C2-O3-C4 173°; C2-O3-C4-C5 60°; O3-C4-C5-C6 51°; C4-C5-C6-C7 178°; C5-C6-C7-C8 -18°; hydrogen bond O21-H···N13 2.03 Å", "relative_energy_kj_per_mol": 22.51}

**CS[C@H](CC1CCCC1)C[C@H]1[C@@H](O)CCCC[C@H]1Cl**

{"conformer": "1", "shape": "C1-S2-C3-C4 -80°; S2-C3-C4-C5 162°; C3-C4-C5-C6 172°; S2-C3-C10-C11 -90°; C3-C10-C11-C12 -85°", "relative_energy_kj_per_mol": 0.00}
{"conformer": "2", "shape": "C1-S2-C3-C4 -165°; S2-C3-C4-C5 145°; C3-C4-C5-C6 -176°; S2-C3-C10-C11 59°; C3-C10-C11-C12 129°", "relative_energy_kj_per_mol": 1.91}
{"conformer": "3", "shape": "C1-S2-C3-C4 44°; S2-C3-C4-C5 165°; C3-C4-C5-C6 -177°; S2-C3-C10-C11 54°; C3-C10-C11-C12 67°", "relative_energy_kj_per_mol": 5.72}
{"conformer": "4", "shape": "C1-S2-C3-C4 55°; S2-C3-C4-C5 54°; C3-C4-C5-C6 60°; S2-C3-C10-C11 -173°; C3-C10-C11-C12 56°", "relative_energy_kj_per_mol": 9.21}
{"conformer": "5", "shape": "C1-S2-C3-C4 -166°; S2-C3-C4-C5 73°; C3-C4-C5-C6 -84°; S2-C3-C10-C11 -162°; C3-C10-C11-C12 94°", "relative_energy_kj_per_mol": 10.43}